# Calculated conformers (gas phase, atoms numbered as in the SMILES, hydrogens last, from a machine-learned potential, ±0.4 kJ/mol)

## CCOB(O)/C=C(\COc1ccc(S)nn1)Oc1conn1

conformer: shape | ΔE (kJ/mol)
- 1: C1-C2-O3-B4 173°; C2-O3-B4-O5 -178°; O3-B4-O5-H28 1°; O3-B4-C6-C7 -171°; C6-C7-C8-O9 163° | 0.00
- 2: C1-C2-O3-B4 180°; C2-O3-B4-O5 0°; O3-B4-O5-H28 2°; O3-B4-C6-C7 -174°; C6-C7-C8-O9 161° | 7.70
- 3: C1-C2-O3-B4 86°; C2-O3-B4-O5 179°; O3-B4-O5-H28 0°; O3-B4-C6-C7 173°; C6-C7-C8-O9 -121° | 10.59
- 4: C1-C2-O3-B4 -173°; C2-O3-B4-O5 -9°; O3-B4-O5-H28 1°; O3-B4-C6-C7 -21°; C6-C7-C8-O9 -131° | 16.33
- 5: C1-C2-O3-B4 -133°; C2-O3-B4-O5 -172°; O3-B4-O5-H28 -175°; O3-B4-C6-C7 60°; C6-C7-C8-O9 -119° | 21.63

## NCc1cnc([N+](=O)[O-])cn1

- 1: H12-N1-C2-C3 166°; N1-C2-C3-C4 -20°; N5-C6-N7-O8 -9° | 0.00
- 2: H12-N1-C2-C3 -55°; N1-C2-C3-C4 -127°; N5-C6-N7-O8 6° | 0.72
- 3: H12-N1-C2-C3 -167°; N1-C2-C3-C4 -60°; N5-C6-N7-O8 -1° | 11.13

## C1CC[C@]23NCC[C@H]2SC[C@H]3C1

- 1: N5 on C4 axial; C8 on C4 equatorial; C10 on C11 equatorial | 0.00
- 2: differs in other angles | 21.66
- 3: differs in other angles | 24.26

## C1CC[C@]23NCC[C@@H]2SC[C@H]3C1

- 1: N5 on C4 axial; C8 on C4 equatorial; C10 on C11 equatorial | 0.00
- 2: differs in other angles | 6.11

## C#C[C@H]1CC[C@@H]1C(F)(F)OC(=O)c1nnn[nH]1

- 1: C5-C6-C7-F8 78°; C6-C7-O10-C11 -61°; C7-O10-C11-O12 -5°; O10-C11-C13-N14 0° | 0.00
- 2: C5-C6-C7-F8 -44°; C6-C7-O10-C11 -59°; C7-O10-C11-O12 -9°; O10-C11-C13-N14 179° | 3.09
- 3: C5-C6-C7-F8 -173°; C6-C7-O10-C11 -180°; C7-O10-C11-O12 0°; O10-C11-C13-N14 0° | 3.95
- 4: C5-C6-C7-F8 -172°; C6-C7-O10-C11 180°; C7-O10-C11-O12 0°; O10-C11-C13-N14 -1° | 5.13
- 5: C5-C6-C7-F8 66°; C6-C7-O10-C11 -180°; C7-O10-C11-O12 -1°; O10-C11-C13-N14 0° | 5.97

## COC(=O)[C@H]1CNC[C@H](OC)[C@@H]1OC

- 1: C1-O2-C3-O4 -1°; O2-C3-C5-C6 101°; C8-C9-O10-C11 153°; C9-C12-O13-C14 83°; C3 on C5 equatorial; O10 on C9 axial; O13 on C12 equatorial | 0.00
- 2: C1-O2-C3-O4 0°; O2-C3-C5-C6 103°; C8-C9-O10-C11 85°; C9-C12-O13-C14 78°; C3 on C5 equatorial; O10 on C9 axial; O13 on C12 equatorial | 3.87
- 3: C1-O2-C3-O4 2°; O2-C3-C5-C6 -78°; C8-C9-O10-C11 154°; C9-C12-O13-C14 80°; C3 on C5 equatorial; O10 on C9 axial; O13 on C12 equatorial | 4.12
- 4: C1-O2-C3-O4 2°; O2-C3-C5-C6 50°; C8-C9-O10-C11 81°; C9-C12-O13-C14 90°; C3 on C5 axial; O10 on C9 equatorial; O13 on C12 axial | 7.95
- 5: C1-O2-C3-O4 0°; O2-C3-C5-C6 177°; C8-C9-O10-C11 74°; C9-C12-O13-C14 90°; C3 on C5 axial; O10 on C9 equatorial; O13 on C12 axial | 8.38